Calculated tautomeric equilibria (gas phase, 298.15 K, ±0.4 to 0.9 kcal/mol)

tautomer A,tautomer B,ΔH (A to B) (kcal/mol),ΔG (A to B) (kcal/mol),B at equilibrium (%)
O=C(S)C1CCCCC1,OC(S)=C1CCCCC1,16.9,16.6,<1
O=C(S)C1CCCCC1,OC(=S)C1CCCCC1,4.3,4.7,<1
O=C(S)c1ncno1,OC(=S)c1ncno1,4.4,4.8,<1
O=C(c1c([N+](=O)[O-])cc(O)c2ccoc12)C(F)(F)F,O=C1C=C([N+](=O)[O-])C(C(=O)C(F)(F)F)c2occc21,14.8,14.3,<1
O=C(c1c([N+](=O)[O-])cc(O)c2ccoc12)C(F)(F)F,O=C1C=C([N+](=O)[O-])C(=C(O)C(F)(F)F)c2occc21,18.3,18.8,<1
O=C(c1c([N+](=O)[O-])cc(O)c2ccoc12)C(F)(F)F,O=C1CC([N+](=O)[O-])=C(C(=O)C(F)(F)F)c2occc21,14.6,14.0,<1
O=C(c1c[nH]cn1)N1CCCSC1,O=C(C1C=NC=N1)N1CCCSC1,19.9,19.7,<1
O=C(c1c[nH]cn1)N1CCCSC1,O=C(c1cnc[nH]1)N1CCCSC1,-0.2,-0.1,55
O=C(c1c[nH]cn1)N1CCCSC1,OC(=C1C=NC=N1)N1CCCSC1,20.1,20.2,<1
O=C(c1cc[nH]c1)c1cccs1,OC(=C1C=CN=C1)c1cccs1,23.0,23.0,<1
O=C(c1cc[nH]c1)c1cccs1,O=C(c1cccs1)C1C=CN=C1,21.6,21.3,<1
O=C(c1ccc(C(=O)C(F)F)cc1)c1ccoc1,O=C(c1ccc(C(O)=C(F)F)cc1)c1ccoc1,15.2,15.3,<1
O=C(c1cccc(OC(F)(F)F)n1)C1CCCO1,OC(=C1CCCO1)c1cccc(OC(F)(F)F)n1,0.9,1.2,12
O=C(c1ccccc1)C(CCO)c1noc(Br)n1,OCCC(=C(O)c1ccccc1)c1noc(Br)n1,3.6,3.5,<1
O=C(c1ccccc1)C(CCO)c1noc(Br)n1,O=C(C(CCO)=C1N=C(Br)ON1)c1ccccc1,20.5,20.8,<1
O=C(c1ccccc1)C(F)c1cn[nH]n1,OC(=C(F)c1cn[nH]n1)c1ccccc1,3.2,3.7,<1
O=C(c1ccccc1)C(F)c1cn[nH]n1,O=C(c1ccccc1)C(F)c1cnn[nH]1,4.1,4.3,<1
O=C(c1ccccc1)C(F)c1cn[nH]n1,O=C(C(F)=C1C=NNN1)c1ccccc1,24.4,25.0,<1
O=C(c1ccccc1)C(F)c1cn[nH]n1,OC(=C(F)c1cnn[nH]1)c1ccccc1,9.5,9.7,<1
O=C(c1ccccc1F)C1CC2CCCC2N1,OC(=C1CC2CCCC2N1)c1ccccc1F,6.4,5.9,<1
O=C(c1ccnnn1)C1COCN1,OC(C1=NCOC1)=C1C=CN=NN1,3.3,2.8,<1
O=C(c1ccnnn1)C1COCN1,OC(=C1COCN1)c1ccnnn1,3.1,3.4,<1
O=C(c1ccnnn1)C1COCN1,O=C(C1=CC=NNN1)C1=NCOC1,17.4,16.8,<1
O=C(c1ccnnn1)C1COCN1,OC(C1=NCOC1)=C1C=CNN=N1,1.8,1.3,10
O=C(c1cnnnc1)C(c1ccccc1)c1cnccn1,OC(=C(c1ccccc1)c1cnccn1)c1cnnnc1,-4.6,-3.8,>99
O=C(c1cnnnc1)C(c1ccccc1)c1cnccn1,O=C(C(=C1C=NC=CN1)c1ccccc1)c1cnnnc1,-0.1,0.6,25